## Calculated conformers (gas phase, atoms numbered as in the SMILES, hydrogens last, ±0.1 kcal/mol)

### O=C(Cl)CC(=O)OC(F)(F)F

conformer,shape,energy above the lowest (kcal/mol)
1,O1-C2-C4-C5 -1°; C2-C4-C5-O6 103°; C4-C5-O7-C8 176°; C5-O7-C8-F9 -59°,0.00
2,O1-C2-C4-C5 128°; C2-C4-C5-O6 132°; C4-C5-O7-C8 179°; C5-O7-C8-F9 62°,0.31
3,O1-C2-C4-C5 110°; C2-C4-C5-O6 -12°; C4-C5-O7-C8 178°; C5-O7-C8-F9 61°,0.45
4,O1-C2-C4-C5 2°; C2-C4-C5-O6 -94°; C4-C5-O7-C8 12°; C5-O7-C8-F9 179°,4.43

13
O=C(Cl)CC(=O)OC(F)(F)F conformer 1, 0.00 kcal/mol
O -1.1575 -1.5695 -1.2500
C -0.9160 -1.8903 -0.1370
Cl -1.0858 -3.5655 0.4098
C -0.4548 -0.9839 0.9784
C -0.3145 0.4294 0.4798
O -1.0784 1.3204 0.6660
O 0.8549 0.5363 -0.2399
C 1.1271 1.7368 -0.8539
F 0.1858 2.0724 -1.7136
F 2.2633 1.5740 -1.5027
F 1.2755 2.7113 0.0261
H 0.4925 -1.3606 1.3599
H -1.1923 -1.0107 1.7768

13
O=C(Cl)CC(=O)OC(F)(F)F conformer 2, 0.31 kcal/mol
O 2.6334 0.8608 -1.1348
C 1.9356 0.7720 -0.1843
Cl 2.4152 -0.1721 1.2398
C 0.5952 1.4398 0.0041
C -0.4901 0.4721 0.3974
O -1.2694 0.6017 1.2843
O -0.4649 -0.5975 -0.4733
C -1.3743 -1.6119 -0.2787
F -2.6168 -1.1824 -0.4037
F -1.2299 -2.1758 0.9051
F -1.1371 -2.5097 -1.2134
H 0.3282 1.9200 -0.9359
H 0.6749 2.1832 0.7935

13
O=C(Cl)CC(=O)OC(F)(F)F conformer 3, 0.45 kcal/mol
O -1.0063 1.6636 -2.7717
C -0.1282 1.1211 -2.1926
Cl 1.1020 0.1728 -3.0394
C 0.1025 1.1643 -0.7037
C -0.1966 -0.1687 -0.0700
O -0.7539 -1.0905 -0.5706
O 0.2617 -0.1411 1.2302
C 0.0537 -1.2550 2.0108
F 0.6542 -2.3194 1.5133
F 0.5744 -0.9832 3.1912
F -1.2318 -1.5149 2.1603
H -0.5637 1.9087 -0.2693
H 1.1322 1.4422 -0.4885

13
O=C(Cl)CC(=O)OC(F)(F)F conformer 4, 4.43 kcal/mol
O 1.5827 1.3990 0.9588
C 1.4130 0.2360 1.0906
Cl 2.7371 -0.8663 1.4914
C 0.0997 -0.5010 0.9717
C -1.0124 0.4577 0.6139
O -1.7103 0.9819 1.4169
O -1.2198 0.7855 -0.7205
C -0.6358 0.1085 -1.7418
F -1.0452 0.6540 -2.8630
F -0.9808 -1.1800 -1.7416
F 0.6936 0.1644 -1.6997
H -0.1386 -0.9151 1.9494
H 0.2167 -1.3246 0.2738

### O=C1NC(=O)[C@@H](C(=O)O)N1

conformer,shape,energy above the lowest (kcal/mol)
1,C4-C6-C7-O8 138°; C6-C7-O9-H13 13°; hydrogen bond O9-H···O5 1.94 Å,0.00
2,C4-C6-C7-O8 107°; C6-C7-O9-H13 178°,1.19
3,C4-C6-C7-O8 -105°; C6-C7-O9-H13 -177°,2.71
4,C4-C6-C7-O8 -84°; C6-C7-O9-H13 6°,5.34

14
O=C1NC(=O)[C@@H](C(=O)O)N1 conformer 1, 0.00 kcal/mol
O 0.6498 2.0054 -2.1875
C 0.2878 1.3697 -1.2382
N -1.0401 0.9401 -1.0050
C -1.1387 0.0996 0.0545
O -2.1019 -0.5235 0.4464
C 0.2490 0.0487 0.6746
C 0.7934 -1.3773 0.7560
O 1.9312 -1.6306 0.4847
O -0.0756 -2.2807 1.2040
N 1.0192 0.9194 -0.1692
H -1.7853 1.1370 -1.6511
H 0.1749 0.4177 1.7015
H -0.9724 -1.8979 1.2123
H 2.0087 0.7724 -0.2830

14
O=C1NC(=O)[C@@H](C(=O)O)N1 conformer 2, 1.19 kcal/mol
O -1.1844 -2.1851 1.7683
C -0.5797 -1.5229 0.9707
N -0.6691 -1.6315 -0.4224
C 0.0512 -0.6790 -1.0921
O 0.1642 -0.5371 -2.2784
C 0.6973 0.1763 0.0147
C 0.1459 1.5912 -0.0012
O -0.6197 2.0212 0.8173
O 0.6369 2.2870 -1.0289
N 0.3478 -0.5339 1.2165
H -1.2239 -2.3381 -0.8730
H 1.7709 0.2174 -0.1677
H 0.2278 3.1616 -1.0029
H 0.2346 -0.0272 2.0791

14
O=C1NC(=O)[C@@H](C(=O)O)N1 conformer 3, 2.71 kcal/mol
O -0.6820 -1.6809 -2.2930
C -0.3673 -0.7895 -1.5521
N -1.1011 0.3773 -1.3065
C -0.5463 1.1771 -0.3444
O -0.9590 2.2218 0.0793
C 0.7334 0.4456 0.1046
C 0.6048 0.0878 1.5760
O 1.1801 0.6576 2.4579
O -0.2518 -0.9316 1.7595
N 0.7722 -0.6768 -0.7971
H -1.9661 0.5773 -1.7772
H 1.5866 1.1127 0.0045
H -0.3169 -1.0740 2.7125
H 1.3133 -1.5044 -0.6239

14
O=C1NC(=O)[C@@H](C(=O)O)N1 conformer 4, 5.34 kcal/mol
O -1.6211 -2.3738 0.3969
C -0.9730 -1.3648 0.4102
N -0.1798 -0.8949 1.4505
C 0.3365 0.3632 1.2281
O 1.0255 1.0059 1.9657
C -0.1680 0.7656 -0.1703
C 1.0080 1.1836 -1.0549
O 1.4532 2.2899 -1.0346
O 1.5056 0.2066 -1.8259
N -0.8403 -0.4387 -0.6184
H -0.0470 -1.4117 2.3028
H -0.8254 1.6278 -0.0667
H 0.9411 -0.5730 -1.7241
H -1.6152 -0.3858 -1.2592

### CN(c1ccccc1OC(F)(F)F)[C@@H]1SCCCN[C@@H]2CCN[C@@H]12

conformer,shape,energy above the lowest (kcal/mol)
1,C1-N2-C3-C4 -19°; C7-C8-O9-C10 81°; C8-O9-C10-F11 174°; C1-N2-C14-S15 61°,0.00
2,C1-N2-C3-C4 44°; C7-C8-O9-C10 -86°; C8-O9-C10-F11 66°; C1-N2-C14-S15 -72°,0.25
3,C1-N2-C3-C4 147°; C7-C8-O9-C10 75°; C8-O9-C10-F11 49°; C1-N2-C14-S15 59°,2.63
4,C1-N2-C3-C4 154°; C7-C8-O9-C10 79°; C8-O9-C10-F11 -71°; C1-N2-C14-S15 55°,3.16
5,C1-N2-C3-C4 -131°; C7-C8-O9-C10 54°; C8-O9-C10-F11 164°; C1-N2-C14-S15 66°,3.32

### CN(c1ccccc1OC(F)(F)F)[C@@H]1SCCCN[C@H]2CCN[C@@H]21

conformer,shape,energy above the lowest (kcal/mol)
1,C1-N2-C3-C4 -111°; C7-C8-O9-C10 -83°; C8-O9-C10-F11 -172°; C1-N2-C14-S15 45°,0.00
2,C1-N2-C3-C4 -29°; C7-C8-O9-C10 -47°; C8-O9-C10-F11 75°; C1-N2-C14-S15 63°,0.83
3,C1-N2-C3-C4 141°; C7-C8-O9-C10 58°; C8-O9-C10-F11 -79°; C1-N2-C14-S15 62°,1.25
4,C1-N2-C3-C4 -108°; C7-C8-O9-C10 46°; C8-O9-C10-F11 46°; C1-N2-C14-S15 49°,1.66

### CC(=O)CCO[SiH2]c1ccncc1

conformer,shape,energy above the lowest (kcal/mol)
1,C1-C2-C4-C5 163°; C2-C4-C5-O6 -79°; C4-C5-O6-Si7 77°; C5-O6-Si7-C8 -81°; O6-Si7-C8-C9 128°,0.00
2,C1-C2-C4-C5 -155°; C2-C4-C5-O6 68°; C4-C5-O6-Si7 -172°; C5-O6-Si7-C8 59°; O6-Si7-C8-C9 -154°,0.77
3,C1-C2-C4-C5 161°; C2-C4-C5-O6 -73°; C4-C5-O6-Si7 104°; C5-O6-Si7-C8 -108°; O6-Si7-C8-C9 100°,0.82
4,C1-C2-C4-C5 -178°; C2-C4-C5-O6 179°; C4-C5-O6-Si7 102°; C5-O6-Si7-C8 -58°; O6-Si7-C8-C9 100°,2.20

### NC[C@@H]1C[C@@H](F)C(=O)O1

conformer,shape,energy above the lowest (kcal/mol)
1,H10-N1-C2-C3 -162°; N1-C2-C3-C4 57°,0.00
2,H10-N1-C2-C3 -170°; N1-C2-C3-C4 57°,0.28
3,H10-N1-C2-C3 179°; N1-C2-C3-C4 -178°,1.23
4,H10-N1-C2-C3 -56°; N1-C2-C3-C4 177°,1.41

17
NC[C@@H]1C[C@@H](F)C(=O)O1 conformer 1, 0.00 kcal/mol
N 0.4346 -1.7733 0.1605
C -0.7644 -1.3514 -0.5565
C -0.9482 0.1454 -0.4082
C 0.2420 0.9768 -0.8966
C 1.0435 1.2306 0.3597
F 1.5614 2.5052 0.4055
C 0.0280 1.0490 1.4849
O 0.1474 1.3669 2.6278
O -1.0841 0.4483 0.9973
H 0.7416 -2.6804 -0.1589
H 0.2312 -1.8663 1.1471
H -1.6761 -1.8515 -0.2182
H -0.6395 -1.5710 -1.6172
H -1.8810 0.4495 -0.8791
H -0.0996 1.9372 -1.2793
H 0.8077 0.4629 -1.6679
H 1.8556 0.5220 0.4990

17
NC[C@@H]1C[C@@H](F)C(=O)O1 conformer 2, 0.28 kcal/mol
N 1.3184 -1.1255 -1.2915
C 0.6808 -1.6077 -0.0742
C -0.0883 -0.4893 0.5938
C -1.1480 0.1823 -0.2757
C -1.1363 1.5989 0.2299
F -1.9332 1.7096 1.3635
C 0.3110 1.7847 0.6876
O 0.9036 2.8078 0.8505
O 0.8532 0.5653 0.9083
H 1.6981 -1.8967 -1.8208
H 2.0911 -0.5174 -1.0544
H 1.3791 -2.0293 0.6550
H -0.0335 -2.3900 -0.3358
H -0.5101 -0.8389 1.5366
H -0.8167 0.1575 -1.3133
H -2.1281 -0.2782 -0.1855
H -1.4412 2.3667 -0.4738

17
NC[C@@H]1C[C@@H](F)C(=O)O1 conformer 3, 1.23 kcal/mol
N 2.3275 1.0159 -0.7862
C 1.0462 0.4551 -1.1856
C 0.4082 -0.2518 -0.0190
C -0.9283 -0.9196 -0.3261
C -1.6469 -0.8262 0.9946
F -1.2545 -1.8689 1.8218
C -1.0810 0.4622 1.5967
O -1.5567 1.1360 2.4591
O 0.0937 0.7418 0.9894
H 2.7759 1.4719 -1.5680
H 2.1841 1.7198 -0.0736
H 1.2154 -0.2838 -1.9710
H 0.3283 1.1913 -1.5685
H 1.1177 -0.9491 0.4262
H -1.4694 -0.3364 -1.0736
H -0.8289 -1.9447 -0.6717
H -2.7313 -0.8136 0.9554

17
NC[C@@H]1C[C@@H](F)C(=O)O1 conformer 4, 1.41 kcal/mol
N 2.3052 0.5472 1.3872
C 1.6682 -0.1191 0.2664
C 0.1615 -0.2400 0.3466
C -0.4981 -0.8821 -0.8707
C -1.8465 -0.2112 -0.8990
F -2.7136 -0.8539 -0.0264
C -1.5509 1.1669 -0.3025
O -2.2004 2.1620 -0.4058
O -0.3977 1.0945 0.4004
H 1.9018 1.4661 1.5145
H 2.1490 0.0345 2.2449
H 2.0846 -1.1233 0.1668
H 1.9173 0.4249 -0.6467
H -0.1324 -0.7479 1.2675
H -0.5748 -1.9638 -0.8031
H 0.0573 -0.6158 -1.7721
H -2.3305 -0.1389 -1.8678